# Bonds broken and formed (calculated, isolated molecules, 298.15 K, bond dissociation enthalpies in kJ/mol, from a machine-learned potential, ±2 kJ/mol)

O=[N+]([O-])c1cccnc1O + C -> CO + O=[N+]([O-])c1cccnc1
Broken: O-C in O=[N+]([O-])c1cccnc1O 485.6, C-H in C 438.0
Formed: O-C in CO 384.1, C-H in O=[N+]([O-])c1cccnc1 457.4
ΔH = 923.6 - 841.5 = 82.1 kJ/mol